Bond strengths (computed, gas phase, 298.15 K, machine-learned potential, ±2 kJ/mol):

C#CCCN(C)[N+](=O)[O-]

bond: radicals formed; bond dissociation enthalpy (kJ/mol)
N-N: C#CCC[N]C + O=[N+][O-]; 196.4
C-C: C#C[CH2] + [CH2]N(C)[N+](=O)[O-]; 299.3
C-N: C#CCC[N][N+](=O)[O-] + methyl radical ([CH3]); 356.3
C-N: C#CC[CH2] + C[N][N+](=O)[O-]; 360.2
C-H: C#C[CH]CN(C)[N+](=O)[O-] + hydrogen atom ([H]); 374.7
C-H: C#CCCN([CH2])[N+](=O)[O-] + hydrogen atom ([H]); 390.3
C-H: C#CC[CH]N(C)[N+](=O)[O-] + hydrogen atom ([H]); 401.3
C-C: [C]#C + [CH2]CN(C)[N+](=O)[O-]; 526.7
C-H: [C]#CCCN(C)[N+](=O)[O-] + hydrogen atom ([H]); 558.4

CC(C)C1CCN(c2ccccc2)C(=O)C1

C-C: isopropyl radical (C[CH]C) + O=C1C[CH]CCN1c1ccccc1; 356.5
C-C: methyl radical ([CH3]) + C[CH]C1CCN(c2ccccc2)C(=O)C1; 367.1
C-H: CC(C)C1C[CH]N(c2ccccc2)C(=O)C1 + hydrogen atom ([H]); 380.3
C-H: CC(C)C1[CH]C(=O)N(c2ccccc2)CC1 + hydrogen atom ([H]); 388.0
C-H: CC(C)[C]1CCN(c2ccccc2)C(=O)C1 + hydrogen atom ([H]); 402.9
C-H: C[C](C)C1CCN(c2ccccc2)C(=O)C1 + hydrogen atom ([H]); 406.5
C-H: CC(C)C1[CH]CN(c2ccccc2)C(=O)C1 + hydrogen atom ([H]); 414.7
C-H: [CH2]C(C)C1CCN(c2ccccc2)C(=O)C1 + hydrogen atom ([H]); 424.8
C-N: CC(C)C1CC[N]C(=O)C1 + phenyl radical ([c]1ccccc1); 436.8
C-H: CC(C)C1CCN(c2[c]cccc2)C(=O)C1 + hydrogen atom ([H]); 468.0
C-H: CC(C)C1CCN(c2c[c]ccc2)C(=O)C1 + hydrogen atom ([H]); 470.8
C-H: CC(C)C1CCN(c2cc[c]cc2)C(=O)C1 + hydrogen atom ([H]); 473.4

C#CC(CC1CC1)C(=O)O

C-C: C#C[CH]C(=O)O + [CH2]C1CC1; 301.5
C-C: C#C[CH]CC1CC1 + O=[C]O; 328.7
C-H: C#C[C](CC1CC1)C(=O)O + hydrogen atom ([H]); 345.8
C-H: C#CC([CH]C1CC1)C(=O)O + hydrogen atom ([H]); 415.5
C-C: C#CC([CH2])C(=O)O + [CH]1CC1; 422.5
C-H: C#CC(C[C]1CC1)C(=O)O + hydrogen atom ([H]); 447.2
C-O: C#CC([C]=O)CC1CC1 + hydroxyl radical ([OH]); 456.0
C-H: C#CC(CC1[CH]C1)C(=O)O + hydrogen atom ([H]); 456.0
O-H: C#CC(CC1CC1)C([O])=O + hydrogen atom ([H]); 456.2
C-C: [C]#C + O=C(O)[CH]CC1CC1; 482.9
C-H: [C]#CC(CC1CC1)C(=O)O + hydrogen atom ([H]); 559.1

CN=CCC(C)=O

C-C: [CH2]C=NC + acetyl radical (C[C]=O); 299.7
C-N: methyl radical ([CH3]) + CC(=O)CC=[N]; 312.2
C-C: [CH]=NC + [CH2]C(C)=O; 349.5
C-C: CN=CC[C]=O + methyl radical ([CH3]); 354.1
C-H: [CH2]N=CCC(C)=O + hydrogen atom ([H]); 370.8
C-H: CN=C[CH]C(C)=O + hydrogen atom ([H]); 370.9
C-H: [CH2]C(=O)CC=NC + hydrogen atom ([H]); 402.2
C-H: CN=[C]CC(C)=O + hydrogen atom ([H]); 404.5

CS(=O)(=O)c1cccc(C=O)c1

C-S: methyl radical ([CH3]) + O=Cc1cccc([S](=O)=O)c1; 301.7
C-S: C[S](=O)=O + O=Cc1c[c]ccc1; 343.3
C-H: CS(=O)(=O)c1cccc([C]=O)c1 + hydrogen atom ([H]); 382.9
C-C: CS(=O)(=O)c1c[c]ccc1 + formyl radical ([CH]=O); 411.9
C-H: [CH2]S(=O)(=O)c1cccc(C=O)c1 + hydrogen atom ([H]); 436.7
C-H: CS(=O)(=O)c1c[c]cc(C=O)c1 + hydrogen atom ([H]); 474.6
C-H: CS(=O)(=O)c1cc[c]c(C=O)c1 + hydrogen atom ([H]); 477.6
C-H: CS(=O)(=O)c1[c]ccc(C=O)c1 + hydrogen atom ([H]); 479.3
C-H: CS(=O)(=O)c1[c]c(C=O)ccc1 + hydrogen atom ([H]); 481.5